Calculated bonds broken and formed (isolated molecules, 298.15 K, bond dissociation enthalpies in kcal/mol, from a machine-learned potential, ±0.5 kcal/mol)

CC(N)C(=O)OCC=O + water, O → CC(O)C(=O)OCC=O + ammonia, N: ΔH 2.2 kcal/mol
  broken: C-N in CC(N)C(=O)OCC=O 80.2, O-H in water, O 118.6
  formed: C-O in CC(O)C(=O)OCC=O 89.4, N-H in ammonia, N 107.2

[N-]=[N+]=Nc1ncccc1C1CC1 + methane, C → methyl azide, CN=[N+]=[N-] + 3-cyclopropylpyridine, c1cncc(C2CC2)c1: ΔH 14.3 kcal/mol
  broken: N-C in [N-]=[N+]=Nc1ncccc1C1CC1 86.6, C-H in methane, C 104.7
  formed: N-C in methyl azide, CN=[N+]=[N-] 71.0, C-H in 3-cyclopropylpyridine, c1cncc(C2CC2)c1 106.0

CCCC(=O)NCBr + bromine, BrBr → O=C(CCCBr)NCBr + hydrogen bromide, Br: ΔH -12.2 kcal/mol
  broken: C-H in CCCC(=O)NCBr 101.3, Br-Br in bromine, BrBr 46.0
  formed: C-Br in O=C(CCCBr)NCBr 72.3, H-Br in hydrogen bromide, Br 87.2

CS(=O)CC(=O)NCOC(F)(F)F + chloromethane, CCl → methane, C + CS(=O)CC(=O)NC(Cl)OC(F)(F)F: ΔH -2.2 kcal/mol
  broken: H-C in CS(=O)CC(=O)NCOC(F)(F)F 97.5, C-Cl in chloromethane, CCl 83.6
  formed: H-C in methane, C 104.7, C-Cl in CS(=O)CC(=O)NC(Cl)OC(F)(F)F 78.6